## Computed bonds broken and formed (gas phase, 298.15 K, bond dissociation enthalpies in kcal/mol, from a machine-learned potential, ±0.5 kcal/mol)

CSCC(=O)C=CO + [H][H] (hydrogen) → CSC (dimethyl sulfide) + O=CC=CO
Broken: C-C in CSCC(=O)C=CO 80.6, H-H in [H][H] (hydrogen) 104.1
Formed: C-H in CSC (dimethyl sulfide) 93.5, C-H in O=CC=CO 93.3
ΔH = 184.7 - 186.8 = -2.1 kcal/mol

COC(=N)Cc1cccs1 + CCl (chloromethane) → C (methane) + COC(=N)C(Cl)c1cccs1
Broken: H-C in COC(=N)Cc1cccs1 83.1, C-Cl in CCl (chloromethane) 83.6
Formed: H-C in C (methane) 104.7, C-Cl in COC(=N)C(Cl)c1cccs1 63.7
ΔH = 166.7 - 168.4 = -1.7 kcal/mol

O=C=C(CCl)CCc1ccccc1 + ClCl (chlorine) → ClCCl (dichloromethane) + O=C=C(Cl)CCc1ccccc1
Broken: C-C in O=C=C(CCl)CCc1ccccc1 88.5, Cl-Cl in ClCl (chlorine) 57.8
Formed: C-Cl in ClCCl (dichloromethane) 78.8, C-Cl in O=C=C(Cl)CCc1ccccc1 78.6
ΔH = 146.3 - 157.4 = -11.1 kcal/mol

CCc1cccnc1C(=O)O + O (water) → CO (methanol) + Cc1cccnc1C(=O)O
Broken: C-C in CCc1cccnc1C(=O)O 78.5, O-H in O (water) 118.6
Formed: C-O in CO (methanol) 91.8, C-H in Cc1cccnc1C(=O)O 90.8
ΔH = 197.1 - 182.6 = 14.5 kcal/mol

C#CCC(=O)C=CC + Br (hydrogen bromide) → C#CCBr + CC=CC=O
Broken: C-C in C#CCC(=O)C=CC 70.4, Br-H in Br (hydrogen bromide) 87.2
Formed: C-Br in C#CCBr 56.5, C-H in CC=CC=O 90.2
ΔH = 157.6 - 146.7 = 10.9 kcal/mol

c1noc2c1SCN2 + ClCl (chlorine) → Cl (hydrogen chloride) + ClC1Nc2oncc2S1
Broken: H-C in c1noc2c1SCN2 85.3, Cl-Cl in ClCl (chlorine) 57.8
Formed: H-Cl in Cl (hydrogen chloride) 103.0, C-Cl in ClC1Nc2oncc2S1 72.2
ΔH = 143.1 - 175.2 = -32.1 kcal/mol

NCNCC(F)(F)F + S (hydrogen sulfide) → NS + CNCC(F)(F)F
Broken: N-C in NCNCC(F)(F)F 81.8, S-H in S (hydrogen sulfide) 90.9
Formed: N-S in NS 66.6, C-H in CNCC(F)(F)F 93.3
ΔH = 172.7 - 159.9 = 12.8 kcal/mol

CC(C)(C)CC(Cl)CO + [H][H] (hydrogen) → CC(Cl)CC(C)(C)C + O (water)
Broken: C-O in CC(C)(C)CC(Cl)CO 94.9, H-H in [H][H] (hydrogen) 104.1
Formed: C-H in CC(Cl)CC(C)(C)C 100.8, O-H in O (water) 118.6
ΔH = 199.0 - 219.4 = -20.4 kcal/mol